Conformers (calculated, isolated molecules, atoms numbered as in the SMILES, hydrogens last, from a machine-learned potential, ±0.004 eV):

**CCC(=O)CCC(=O)c1ccc(N)cc1**

conformer  shape                                                                                      energy above the lowest (eV)
1          C1-C2-C3-O4 -4°; C2-C3-C5-C6 145°; C3-C5-C6-C7 -66°; C5-C6-C7-O8 -1°; C6-C7-C9-C10 -2°     0.000
2          C1-C2-C3-O4 -94°; C2-C3-C5-C6 -159°; C3-C5-C6-C7 69°; C5-C6-C7-O8 7°; C6-C7-C9-C10 -1°     0.045
3          C1-C2-C3-O4 0°; C2-C3-C5-C6 179°; C3-C5-C6-C7 180°; C5-C6-C7-O8 0°; C6-C7-C9-C10 -178°     0.051
4          C1-C2-C3-O4 -120°; C2-C3-C5-C6 147°; C3-C5-C6-C7 -66°; C5-C6-C7-O8 -1°; C6-C7-C9-C10 180°  0.058
5          C1-C2-C3-O4 92°; C2-C3-C5-C6 172°; C3-C5-C6-C7 -178°; C5-C6-C7-O8 0°; C6-C7-C9-C10 1°      0.095

**CCC(=O)CCC(=O)c1ccccc1**

conformer  shape                                                                                  energy above the lowest (eV)
1          C1-C2-C3-O4 -4°; C2-C3-C5-C6 146°; C3-C5-C6-C7 -67°; C5-C6-C7-O8 0°; C6-C7-C9-C10 -2°  0.000
2          C1-C2-C3-O4 -1°; C2-C3-C5-C6 -180°; C3-C5-C6-C7 179°; C5-C6-C7-O8 0°; C6-C7-C9-C10 0°  0.048

**CN(C)C(=O)CCC(=O)C(=O)O**

conformer  shape                                                                                                                        energy above the lowest (eV)
1          C1-N2-C4-O5 3°; N2-C4-C6-C7 172°; C4-C6-C7-C8 43°; C6-C7-C8-O9 -145°; C7-C8-C10-O11 7°; hydrogen bond O12-H···O9 2.00 Å      0.000
2          C1-N2-C4-O5 2°; N2-C4-C6-C7 173°; C4-C6-C7-C8 57°; C6-C7-C8-O9 47°; C7-C8-C10-O11 -7°; hydrogen bond O12-H···O9 2.02 Å       0.009
3          C1-N2-C4-O5 173°; N2-C4-C6-C7 180°; C4-C6-C7-C8 -63°; C6-C7-C8-O9 -45°; C7-C8-C10-O11 112°; hydrogen bond O12-H···O5 1.74 Å  0.059
4          C1-N2-C4-O5 -171°; N2-C4-C6-C7 180°; C4-C6-C7-C8 180°; C6-C7-C8-O9 1°; C7-C8-C10-O11 0°; hydrogen bond O12-H···O9 2.01 Å     0.102
5          C1-N2-C4-O5 170°; N2-C4-C6-C7 -180°; C4-C6-C7-C8 180°; C6-C7-C8-O9 -110°; C7-C8-C10-O11 0°; hydrogen bond O12-H···O9 2.00 Å  0.124